Enthalpies of homolysis of C#CCC=NOC(C)=O, calculated (gas phase, 298.15 K, ±0.5 kcal/mol):

bond: radicals formed | enthalpy of homolysis (kcal/mol)
C-C: [C]#C + [CH2]C=NOC(C)=O | 110.2
C-C: C#C[CH2] + [CH]=NOC(C)=O | 84.8
N-O: C#CCC=[N] + CC([O])=O | 50.8
C-O: C#CCC=N[O] + C[C]=O | 73.2
C-C: C#CCC=NO[C]=O + [CH3] | 92.7
C-H: [C]#CCC=NOC(C)=O + [H] | 133.7
C-H: C#C[CH]C=NOC(C)=O + [H] | 80.1
C-H: C#CC[C]=NOC(C)=O + [H] | 105.6
C-H: C#CCC=NOC([CH2])=O + [H] | 98.7